**Vibrations of CC(=O)O[C@@H](CCO)CCF, C7H13FO3 (calculated, gas phase, harmonic)**

Vibrational wavenumbers, cm⁻¹: 42, 62, 70, 90, 98, 130, 143, 184, 212, 229, 279, 299, 400, 410, 456, 502, 537, 605, 639, 806, 843, 896, 928, 970, 977, 1026, 1051, 1070, 1080, 1096, 1110, 1118, 1166, 1213, 1255, 1269, 1282, 1294, 1312, 1338, 1388, 1402, 1417, 1428, 1438, 1455, 1460, 1472, 1480, 1488, 1517, 1530, 1799, 3018, 3036, 3045, 3063, 3065, 3065, 3085, 3095, 3115, 3127, 3142, 3181, 3866
Zero-point energy: 5.497 eV
Entropy at 298.15 K (vibrations below 60 cm^-1 counted as 60): 474.2 J/(mol K)
Rotational constants (GHz): 1.428, 0.773, 0.600